Computed acidities (isolated molecules, 298.15 K, from a machine-learned potential, ±2 kJ/mol)

NCC1CCC1COC1CCCNC1

| ion formed | atom | deprotonation enthalpy (kJ/mol) |
| --- | --- | --- |
| NCC1CCC1COC1CCC[N-]C1 | N | 1624 |
| [NH-]CC1CCC1COC1CCCNC1 | N | 1661 |

NCC1CCC2CCC12

| ion formed | atom | deprotonation enthalpy (kJ/mol) |
| --- | --- | --- |
| [NH-]CC1CCC2CCC12 | N | 1649 |

NCC1CCCC(OC(=O)c2nccc3cnccc23)C1

| ion formed | atom | deprotonation enthalpy (kJ/mol) |
| --- | --- | --- |
| [NH-]CC1CCCC(OC(=O)c2nccc3cnccc23)C1 | N | 1621 |